**Calculated enthalpies of homolysis of CN(C)C1CCC(=O)C(C(C)(C)C)C1 (isolated molecules, 298.15 K, ±0.6 kcal/mol)**

| bond | radicals formed | enthalpy of homolysis (kcal/mol) |
| --- | --- | --- |
| C-H | [CH2]C(C)(C)C1CC(N(C)C)CCC1=O + hydrogen atom ([H]) | 100.5 |
| C-H | CN(C)C1[CH]CC(=O)C(C(C)(C)C)C1 + hydrogen atom ([H]) | 98.3 |
| C-H | CN(C)C1[CH]C(C(C)(C)C)C(=O)CC1 + hydrogen atom ([H]) | 96.2 |
| C-H | CN(C)[C]1CCC(=O)C(C(C)(C)C)C1 + hydrogen atom ([H]) | 92.2 |
| C-H | CN(C)C1C[CH]C(=O)C(C(C)(C)C)C1 + hydrogen atom ([H]) | 91.7 |
| C-H | [CH2]N(C)C1CCC(=O)C(C(C)(C)C)C1 + hydrogen atom ([H]) | 91.3 |
| C-H | CN(C)C1CCC(=O)[C](C(C)(C)C)C1 + hydrogen atom ([H]) | 88.8 |
| C-C | C[C](C)C1CC(N(C)C)CCC1=O + methyl radical ([CH3]) | 84.9 |
| C-N | C[N]C + CC(C)(C)C1C[CH]CCC1=O | 77.6 |
| C-N | methyl radical ([CH3]) + C[N]C1CCC(=O)C(C(C)(C)C)C1 | 76.5 |
| C-C | CN(C)C1C[CH]C(=O)CC1 + tert-butyl radical (C[C](C)C) | 75.4 |